Relaxed molecules, calculated positions (Å). Atoms in the order of the SMILES, hydrogens last

atom x y z
C1 -2.193 1.193 -2.126
S2 -0.531 1.794 -2.095
O3 0.199 1.115 -3.133
O4 -0.585 3.227 -2.096
C5 0.106 1.279 -0.522
C6 -0.028 -0.198 -0.154
C7 0.616 -1.149 -1.168
N8 1.986 -0.742 -1.472
C9 0.581 -0.384 1.225
C10 -0.063 0.338 2.432
C11 0.229 -0.921 3.276
C12 0.350 -1.723 1.962
H13 -2.617 1.572 -3.053
H14 -2.191 0.107 -2.126
H15 -2.734 1.594 -1.274
H16 -0.382 1.914 0.217
H17 1.160 1.564 -0.573
H18 -1.091 -0.451 -0.080
H19 0.636 -2.142 -0.715
H20 -0.007 -1.215 -2.064
H21 1.970 -0.087 -2.244
H22 2.528 -1.538 -1.776
H23 1.650 -0.167 1.175
H24 -1.137 0.464 2.277
H25 0.364 1.283 2.756
H26 -0.522 -1.236 3.997
H27 1.193 -0.842 3.778
H28 -0.609 -2.162 1.678
H29 1.124 -2.484 1.895

SMILES: CS(=O)(=O)C[C@@H](CN)C1CCC1


atom x y z
O1 -3.544 -0.891 2.634
N2 -3.198 -1.192 1.505
O3 -3.152 -2.324 1.051
C4 -2.799 -0.076 0.579
C5 -1.430 -0.315 0.042
C6 -0.428 0.543 0.263
C7 0.941 0.410 -0.247
C8 1.423 -0.744 -0.869
C9 2.731 -0.767 -1.327
N10 3.584 0.257 -1.211
C11 3.121 1.353 -0.610
C12 1.828 1.476 -0.115
H13 -2.870 0.838 1.157
H14 -3.550 -0.091 -0.208
H15 -1.292 -1.211 -0.547
H16 -0.624 1.432 0.853
H17 0.802 -1.620 -0.989
H18 3.119 -1.653 -1.810
H19 3.819 2.176 -0.517
H20 1.517 2.395 0.364

SMILES: O=[N+]([O-])C/C=C/c1ccncc1


atom x y z
N1 -2.516 -1.969 -1.346
C2 -1.600 -1.553 -0.775
C3 -0.481 -0.971 -0.073
N4 0.242 -1.811 0.675
C5 1.272 -1.293 1.340
C6 1.616 0.055 1.293
C7 0.854 0.907 0.513
C8 -0.227 0.398 -0.199
C9 -1.058 1.278 -1.074
Cl10 -0.337 1.384 -2.710
H11 1.846 -1.989 1.936
H12 2.461 0.420 1.858
H13 1.092 1.961 0.446
H14 -2.065 0.893 -1.202
H15 -1.097 2.290 -0.684

SMILES: N#Cc1ncccc1CCl


atom x y z
N1 -0.913 -0.678 -3.793
C2 -0.349 0.140 -2.870
O3 0.165 1.205 -3.150
C4 -0.408 -0.377 -1.471
C5 0.110 0.337 -0.471
C6 0.063 -0.157 0.925
O7 -0.442 -1.234 1.201
C8 0.671 0.755 1.960
C9 0.686 0.334 3.425
O10 1.186 1.047 4.250
O11 0.129 -0.834 3.737
H12 -0.919 -0.385 -4.752
H13 -1.346 -1.545 -3.540
H14 -0.871 -1.335 -1.264
H15 0.572 1.294 -0.680
H16 1.704 0.964 1.670
H17 0.164 1.721 1.903
H18 -0.205 -1.249 2.919

SMILES: NC(=O)/C=C/C(=O)CC(=O)O


atom x y z
C1 2.511 1.555 0.287
C2 1.196 0.812 0.457
C3 1.046 -0.280 -0.593
N4 -0.179 -1.054 -0.453
C5 -0.220 -2.062 0.457
O6 0.712 -2.401 1.157
C7 -1.349 -0.671 -1.189
O8 -1.911 0.548 -0.774
C9 -2.486 0.471 0.515
H10 2.628 2.329 1.043
H11 2.568 2.032 -0.692
H12 3.357 0.871 0.375
H13 1.150 0.347 1.443
H14 0.356 1.502 0.375
H15 1.045 0.155 -1.594
H16 1.882 -0.974 -0.519
H17 -1.200 -2.563 0.491
H18 -1.091 -0.526 -2.236
H19 -2.081 -1.481 -1.098
H20 -3.256 -0.306 0.551
H21 -1.735 0.261 1.279
H22 -2.941 1.436 0.717

SMILES: CCCN(C=O)COC


atom x y z
F1 -0.265 2.182 -2.646
C2 0.280 1.948 -1.441
C3 1.134 2.895 -0.907
C4 1.687 2.639 0.342
C5 1.384 1.464 1.017
C6 0.520 0.513 0.461
C7 0.258 -0.697 1.238
C8 -0.480 -1.768 0.943
O9 -1.162 -1.881 -0.255
C10 -1.881 -3.013 -0.409
F11 -2.469 -2.959 -1.586
F12 -1.118 -4.104 -0.359
F13 -2.815 -3.145 0.532
C14 -0.041 0.769 -0.798
H15 1.349 3.799 -1.457
H16 2.357 3.359 0.788
H17 1.819 1.276 1.988
H18 0.739 -0.747 2.206
H19 -0.582 -2.603 1.617
H20 -0.712 0.075 -1.275

SMILES: Fc1cccc(/C=C\OC(F)(F)F)c1